**Calculated conformers (isolated molecules, atoms numbered as in the SMILES, hydrogens last, from a machine-learned potential, ±0.1 kcal/mol)**

**C[Si](C)(C)[C@]1(OC(F)(F)F)CCSCO1**

| conformer | shape | ΔE (kcal/mol) |
| --- | --- | --- |
| 1 | C1-Si2-C5-O6 172°; Si2-C5-O6-C7 48°; C5-O6-C7-F8 -73°; Si2 on C5 equatorial; O6 on C5 axial | 0.00 |
| 2 | C1-Si2-C5-O6 -146°; Si2-C5-O6-C7 -75°; C5-O6-C7-F8 42°; Si2 on C5 equatorial; O6 on C5 axial | 1.65 |
| 3 | C1-Si2-C5-O6 26°; Si2-C5-O6-C7 75°; C5-O6-C7-F8 80° | 3.89 |
| 4 | C1-Si2-C5-O6 -58°; Si2-C5-O6-C7 156°; C5-O6-C7-F8 174° | 4.91 |
| 5 | C1-Si2-C5-O6 -18°; Si2-C5-O6-C7 -81°; C5-O6-C7-F8 -83° | 5.34 |

**C1CO[C@H]2SCN[C@H]2C1**

| conformer | shape | ΔE (kcal/mol) |
| --- | --- | --- |
| 1 | differs in other angles | 0.00 |
| 2 | differs in other angles | 0.29 |
| 3 | differs in other angles | 5.41 |